Reaction thermochemistry, computed (gas phase, 298.15 K, ±0.03 eV)

reaction	type	heat of reaction (eV)
C=CCC(=NC)OC + O ⇌ CN=C(CCCO)OC	addition of water to the C=C bond	-0.447
O=C(O)C1CCCC1Cl + ClCl ⇌ O=C(O)C1C(Cl)CCC1Cl + Cl	chlorination of a saturated carbon	-1.220
O=C(NCC1CC1)OCCl + ClCl ⇌ O=C(NCC1CC1)OC(Cl)Cl + Cl	chlorination of a saturated carbon	-1.187
CC(C)CCC(=O)OO + C ⇌ CC + CCCCC(=O)OO	exchange of groups with methane	0.179
CSc1cc(C(C)C)[nH]n1 + O[N+](=O)[O-] ⇌ CSc1n[nH]c(C(C)C)c1[N+](=O)[O-] + O	nitration of the aromatic ring with nitric acid	-1.310
CCc1cc(S(C)(=O)=O)ccn1 + ClCl ⇌ CCc1nccc(S(C)(=O)=O)c1Cl + Cl	chlorination of the aromatic ring	-1.092
CCc1ccc(CN)nn1 + O[N+](=O)[O-] ⇌ CCc1nnc(CN)cc1[N+](=O)[O-] + O	nitration of the aromatic ring with nitric acid	-1.092
CS(=O)(=O)c1cc(O)ccn1 + O[N+](=O)[O-] ⇌ CS(=O)(=O)c1nccc(O)c1[N+](=O)[O-] + O	nitration of the aromatic ring with nitric acid	-0.929
CC(=O)CN=CC(C)C + O ⇌ CC(C)C=NCC(C)(O)O	hydration of the carbonyl group	-0.371
CCCC(=O)C=CCO + ClCl ⇌ CCCC(=O)C=CC(O)Cl + Cl	chlorination of a saturated carbon	-1.404
CC(C)CC(N)CC1CC1 + ClCl ⇌ CC(C)CC(N)CC1CC1Cl + Cl	chlorination of a saturated carbon	-1.224
C=Cc1ccc2nc(C(C)=O)[nH]c2c1 + CN ⇌ C=Cc1ccc2nc(C(C)=NC)[nH]c2c1 + O	imine formation with methylamine	-0.139